Calculated enthalpies of homolysis (gas phase, 298.15 K, some bonds left out, ±0.02 eV)

Nc1ccc(C(=O)O)o1

bond: radicals formed, enthalpy of homolysis (eV)
- C-H: Nc1[c]cc(C(=O)O)o1 + [H] (hydrogen atom), 5.245
- C-H: Nc1c[c]c(C(=O)O)o1 + [H] (hydrogen atom), 5.220
- C-C: Nc1cc[c]o1 + O=[C]O, 5.023
- C-N: [NH2] (amino radical) + O=C(O)c1cc[c]o1, 4.913
- O-H: Nc1ccc(C([O])=O)o1 + [H] (hydrogen atom), 4.767
- C-O: Nc1ccc([C]=O)o1 + [OH] (hydroxyl radical), 4.660
- N-H: [NH]c1ccc(C(=O)O)o1 + [H] (hydrogen atom), 3.506

CC(=O)OC=CC(=O)O

- C-H: CC(=O)OC=[C]C(=O)O + [H] (hydrogen atom), 5.001
- C-H: CC(=O)O[C]=CC(=O)O + [H] (hydrogen atom), 4.978
- O-H: CC(=O)OC=CC([O])=O + [H] (hydrogen atom), 4.766
- C-O: CC(=O)OC=C[C]=O + [OH] (hydroxyl radical), 4.689
- C-C: [CH]=COC(C)=O + O=[C]O, 4.662
- C-O: CC([O])=O + [CH]=CC(=O)O, 4.418
- C-H: [CH2]C(=O)OC=CC(=O)O + [H] (hydrogen atom), 4.263
- C-C: [CH3] (methyl radical) + O=[C]OC=CC(=O)O, 4.140
- C-O: C[C]=O (acetyl radical) + [O]C=CC(=O)O, 3.349

ON=Cc1ncncn1

- C-H: ON=Cc1n[c]ncn1 + [H] (hydrogen atom), 4.692
- C-C: [CH]=NO + [c]1ncncn1, 4.607
- O-H: [O]N=Cc1ncncn1 + [H] (hydrogen atom), 3.544
- N-O: [OH] (hydroxyl radical) + [N]=Cc1ncncn1, 2.773

COC(=N)COC(C)=O

- N-H: COC(=[N])COC(C)=O + [H] (hydrogen atom), 4.370
- C-H: [CH2]OC(=N)COC(C)=O + [H] (hydrogen atom), 4.313
- C-O: C[O] (methoxy radical) + CC(=O)OC[C]=N, 4.294
- C-O: COC(=N)C[O] + C[C]=O (acetyl radical), 4.288
- C-H: [CH2]C(=O)OCC(=N)OC + [H] (hydrogen atom), 4.276
- C-C: COC(=N)CO[C]=O + [CH3] (methyl radical), 4.119
- C-C: CO[C]=N + [CH2]OC(C)=O, 4.021
- C-H: COC(=N)[CH]OC(C)=O + [H] (hydrogen atom), 3.975
- C-O: [CH2]C(=N)OC + CC([O])=O, 3.534
- C-O: [CH3] (methyl radical) + CC(=O)OCC(=N)[O], 3.431

CC(N)C(F)(F)F

- C-F: CC(N)[C](F)F + [F] (fluorine atom), 5.544
- N-H: CC([NH])C(F)(F)F + [H] (hydrogen atom), 4.489
- C-H: [CH2]C(N)C(F)(F)F + [H] (hydrogen atom), 4.468
- C-C: C[CH]N + F[C](F)F, 4.111
- C-H: C[C](N)C(F)(F)F + [H] (hydrogen atom), 4.003
- C-N: C[CH]C(F)(F)F + [NH2] (amino radical), 3.829
- C-C: [CH3] (methyl radical) + N[CH]C(F)(F)F, 3.664

COCC(=O)OC

- C-H: [CH2]OC(=O)COC + [H] (hydrogen atom), 4.316
- C-O: COC[C]=O + C[O] (methoxy radical), 4.302
- C-H: [CH2]OCC(=O)OC + [H] (hydrogen atom), 4.218
- C-O: COCC([O])=O + [CH3] (methyl radical), 3.843
- C-C: [CH2]OC + CO[C]=O, 3.804
- C-H: CO[CH]C(=O)OC + [H] (hydrogen atom), 3.801
- C-O: [CH3] (methyl radical) + COC(=O)C[O], 3.696
- C-O: C[O] (methoxy radical) + [CH2]C(=O)OC, 3.434

N#CCC(=O)C1CO1

- C-C: [C]#N + [CH2]C(=O)C1CO1, 4.812
- C-H: N#CCC(=O)C1[CH]O1 + [H] (hydrogen atom), 4.518
- C-H: N#CCC(=O)[C]1CO1 + [H] (hydrogen atom), 4.254
- C-H: N#C[CH]C(=O)C1CO1 + [H] (hydrogen atom), 3.930
- C-C: N#CC[C]=O + [CH]1CO1, 3.922
- C-C: [CH2]C#N + O=[C]C1CO1, 3.294

N#CC1CCC1N

- C-C: [C]#N + NC1[CH]CC1, 5.362
- C-H: N#CC1[CH]CC1N + [H] (hydrogen atom), 4.417
- C-H: N#CC1C[CH]C1N + [H] (hydrogen atom), 4.391
- N-H: N#CC1CCC1[NH] + [H] (hydrogen atom), 4.390
- C-H: N#CC1CC[C]1N + [H] (hydrogen atom), 4.080
- C-H: N#C[C]1CCC1N + [H] (hydrogen atom), 4.051
- C-N: N#CC1[CH]CC1 + [NH2] (amino radical), 3.945